Conformers, computed (gas phase, atoms numbered as in the SMILES, hydrogens last, machine-learned potential, ±0.1 kcal/mol)

C[C@H](N)N1CCC[C@@H](O)[C@H]1Br:

| conformer | shape | relative energy (kcal/mol) |
| --- | --- | --- |
| 1 | C1-C2-N3-H16 51°; C1-C2-N4-C5 76°; C7-C8-O9-H25 74°; C2 on N4 equatorial; O9 on C8 equatorial; Br11 on C10 axial | 0.00 |
| 2 | C1-C2-N3-H16 169°; C1-C2-N4-C5 -170°; C7-C8-O9-H25 72°; C2 on N4 equatorial; O9 on C8 equatorial; Br11 on C10 axial | 1.34 |
| 3 | C1-C2-N3-H16 37°; C1-C2-N4-C5 -73°; C7-C8-O9-H25 74°; C2 on N4 equatorial; O9 on C8 equatorial; Br11 on C10 axial | 1.45 |
| 4 | C1-C2-N3-H16 -50°; C1-C2-N4-C5 -171°; C7-C8-O9-H25 -51°; C2 on N4 equatorial; O9 on C8 equatorial; Br11 on C10 axial | 5.29 |
| 5 | C1-C2-N3-H16 42°; C1-C2-N4-C5 -82°; C7-C8-O9-H25 92° | 7.54 |

COCCCCc1ccc(C(F)(F)F)cc1:

| conformer | shape | relative energy (kcal/mol) |
| --- | --- | --- |
| 1 | C1-O2-C3-C4 -179°; O2-C3-C4-C5 62°; C3-C4-C5-C6 -179°; C4-C5-C6-C7 -63°; C5-C6-C7-C8 -73° | 0.00 |
| 2 | C1-O2-C3-C4 179°; O2-C3-C4-C5 73°; C3-C4-C5-C6 -72°; C4-C5-C6-C7 -63°; C5-C6-C7-C8 -78° | 0.15 |
| 3 | C1-O2-C3-C4 180°; O2-C3-C4-C5 -63°; C3-C4-C5-C6 179°; C4-C5-C6-C7 179°; C5-C6-C7-C8 84° | 0.15 |
| 4 | C1-O2-C3-C4 179°; O2-C3-C4-C5 54°; C3-C4-C5-C6 59°; C4-C5-C6-C7 59°; C5-C6-C7-C8 64° | 0.22 |
| 5 | C1-O2-C3-C4 -180°; O2-C3-C4-C5 -55°; C3-C4-C5-C6 -61°; C4-C5-C6-C7 -62°; C5-C6-C7-C8 107° | 0.23 |

NC(=O)CC(=O)SCc1ccc(Cl)cc1:

| conformer | shape | relative energy (kcal/mol) |
| --- | --- | --- |
| 1 | H16-N1-C2-O3 169°; N1-C2-C4-C5 44°; C2-C4-C5-O6 -52°; C4-C5-S7-C8 176°; C5-S7-C8-C9 -86°; hydrogen bond N1-H···O6 2.07 Å | 0.00 |
| 2 | H16-N1-C2-O3 -167°; N1-C2-C4-C5 -46°; C2-C4-C5-O6 50°; C4-C5-S7-C8 -176°; C5-S7-C8-C9 83°; hydrogen bond N1-H···O6 2.07 Å | 0.03 |
| 3 | H16-N1-C2-O3 8°; N1-C2-C4-C5 43°; C2-C4-C5-O6 -52°; C4-C5-S7-C8 179°; C5-S7-C8-C9 179°; hydrogen bond N1-H···O6 2.06 Å | 0.87 |
| 4 | H16-N1-C2-O3 -169°; N1-C2-C4-C5 -43°; C2-C4-C5-O6 49°; C4-C5-S7-C8 -178°; C5-S7-C8-C9 178°; hydrogen bond N1-H···O6 2.05 Å | 0.88 |

O=C[C@]1(B(O)OC(F)F)C[C@@H]2N[C@]2(OC(F)(F)F)CCO1:

| conformer | shape | relative energy (kcal/mol) |
| --- | --- | --- |
| 1 | O1-C2-C3-B4 77°; C2-C3-B4-O5 -92°; C3-B4-O5-H23 176°; C3-B4-O6-C7 -173°; B4-O6-C7-F8 -58° | 0.00 |
| 2 | O1-C2-C3-B4 87°; C2-C3-B4-O5 -93°; C3-B4-O5-H23 177°; C3-B4-O6-C7 -2°; B4-O6-C7-F8 -64° | 0.13 |
| 3 | O1-C2-C3-B4 61°; C2-C3-B4-O5 86°; C3-B4-O5-H23 178°; C3-B4-O6-C7 160°; B4-O6-C7-F8 48° | 0.45 |
| 4 | O1-C2-C3-B4 102°; C2-C3-B4-O5 121°; C3-B4-O5-H23 -1°; C3-B4-O6-C7 -179°; B4-O6-C7-F8 61°; hydrogen bond O5-H···O21 2.09 Å | 0.90 |
| 5 | O1-C2-C3-B4 101°; C2-C3-B4-O5 174°; C3-B4-O5-H23 -178°; C3-B4-O6-C7 -172°; B4-O6-C7-F8 -56° | 4.04 |

N[SiH2]Cc1ccco1:

| conformer | shape | relative energy (kcal/mol) |
| --- | --- | --- |
| 1 | H9-N1-Si2-C3 47°; N1-Si2-C3-C4 -66°; Si2-C3-C4-C5 -115° | 0.00 |
| 2 | H9-N1-Si2-C3 -50°; N1-Si2-C3-C4 54°; Si2-C3-C4-C5 -96° | 0.17 |
| 3 | H9-N1-Si2-C3 -61°; N1-Si2-C3-C4 58°; Si2-C3-C4-C5 -97° | 0.55 |
| 4 | H9-N1-Si2-C3 -67°; N1-Si2-C3-C4 56°; Si2-C3-C4-C5 96° | 0.59 |
| 5 | H9-N1-Si2-C3 146°; N1-Si2-C3-C4 176°; Si2-C3-C4-C5 -114° | 1.06 |

N#Cc1ccc(C[SiH2]Br)cc1:

| conformer | shape | relative energy (kcal/mol) |
| --- | --- | --- |
| 1 | C5-C6-C7-Si8 -92°; C6-C7-Si8-Br9 65° | 0.00 |
| 2 | C5-C6-C7-Si8 -89°; C6-C7-Si8-Br9 180° | 0.01 |